**Computed enthalpies of isomers of C8H12N2O (isolated molecules, 298.15 K, ±0.2 kcal/mol)**

| isomer | enthalpy above the lowest of these (kcal/mol) |
| --- | --- |
| C=C[C@H](N/C=C/CC#N)OC | 1.4 |
| C=C[C@H](N/C=C\CC#N)OC | 0.0 |